**Reaction thermochemistry (computed, isolated molecules, 298.15 K, machine-learned potential, ±0.03 eV)**

{"reaction": "NCCC=CC(F)(F)F + C -> CC=CCCN + FC(F)F", "delta_h_ev": 0.292, "gibbs_energy_of_reaction_ev": 0.214}
{"reaction": "NCCC=CC(F)(F)F + C=CC=C -> NCCC1CC=CCC1C(F)(F)F", "delta_h_ev": -1.687, "gibbs_energy_of_reaction_ev": -1.022}
{"reaction": "NCCC=CC(F)(F)F + Cl -> NCCC(Cl)CC(F)(F)F", "delta_h_ev": -0.672, "gibbs_energy_of_reaction_ev": -0.187}
{"reaction": "NCCC=CC(F)(F)F + ClCl -> NC(Cl)CC=CC(F)(F)F + Cl", "delta_h_ev": -1.544, "gibbs_energy_of_reaction_ev": -1.507}
{"reaction": "NCCC=CC(F)(F)F + Br -> NCCCC(Br)C(F)(F)F", "delta_h_ev": -0.643, "gibbs_energy_of_reaction_ev": -0.146}
{"reaction": "NCCC=CC(F)(F)F + Br -> NCCC(Br)CC(F)(F)F", "delta_h_ev": -0.742, "gibbs_energy_of_reaction_ev": -0.237}
{"reaction": "NCCC=CC(F)(F)F + Cl -> NCCCC(Cl)C(F)(F)F", "delta_h_ev": -0.562, "gibbs_energy_of_reaction_ev": -0.069}
{"reaction": "NCCC=CC(F)(F)F + [H][H] -> NCCCCC(F)(F)F", "delta_h_ev": -1.332, "gibbs_energy_of_reaction_ev": -0.960}
{"reaction": "NCCC=CC(F)F + O -> NCCCC(O)C(F)F", "delta_h_ev": -0.451, "gibbs_energy_of_reaction_ev": 0.076}
{"reaction": "NCCC=CC(F)F + [H][H] -> NCCCCC(F)F", "delta_h_ev": -1.267, "gibbs_energy_of_reaction_ev": -0.892}
{"reaction": "NCCC=CC(F)F + C -> C=CC(F)F + CCCN", "delta_h_ev": 0.268, "gibbs_energy_of_reaction_ev": 0.178}
{"reaction": "NCCC=CC(F)F + Br -> NCCCC(Br)C(F)F", "delta_h_ev": -0.655, "gibbs_energy_of_reaction_ev": -0.178}
{"reaction": "NCCC=CC(F)F + Cl -> NCCCC(Cl)C(F)F", "delta_h_ev": -0.571, "gibbs_energy_of_reaction_ev": -0.097}
{"reaction": "NCCC=CC(F)F + O -> NCCC(O)CC(F)F", "delta_h_ev": -0.512, "gibbs_energy_of_reaction_ev": 0.012}
{"reaction": "NCCC=CC(F)F + C -> CC=CCCN + FCF", "delta_h_ev": 0.313, "gibbs_energy_of_reaction_ev": 0.236}
{"reaction": "NCCC=CC(F)F + ClCl -> NCC(Cl)C=CC(F)F + Cl", "delta_h_ev": -1.269, "gibbs_energy_of_reaction_ev": -1.241}
{"reaction": "NCCC=CF + Br -> NCCC(Br)CF", "delta_h_ev": -0.757, "gibbs_energy_of_reaction_ev": -0.285}
{"reaction": "NCCC=CF + Cl -> NCCCC(F)Cl", "delta_h_ev": -0.713, "gibbs_energy_of_reaction_ev": -0.231}
{"reaction": "NCCC=CF + C -> CCC=CF + CN", "delta_h_ev": 0.225, "gibbs_energy_of_reaction_ev": 0.131}
{"reaction": "NCCC=CF + O -> NCCC(O)CF", "delta_h_ev": -0.569, "gibbs_energy_of_reaction_ev": -0.052}
{"reaction": "NCCC=CF + Br -> NCCCC(F)Br", "delta_h_ev": -0.714, "gibbs_energy_of_reaction_ev": -0.255}
{"reaction": "NCCC=CF + Cl -> NCCC(Cl)CF", "delta_h_ev": -0.633, "gibbs_energy_of_reaction_ev": -0.167}
{"reaction": "NCCC=CF + O -> NCCCC(O)F", "delta_h_ev": -0.885, "gibbs_energy_of_reaction_ev": -0.343}
{"reaction": "NCCC=CF + BrBr -> NCCC(Br)C(F)Br", "delta_h_ev": -1.235, "gibbs_energy_of_reaction_ev": -0.731}
{"reaction": "NCCC=CON=O + Cl -> NCCCC(Cl)ON=O", "delta_h_ev": -0.654, "gibbs_energy_of_reaction_ev": -0.174}
{"reaction": "NCCC=CON=O + O -> NCCC(O)CON=O", "delta_h_ev": -0.499, "gibbs_energy_of_reaction_ev": 0.009}
{"reaction": "NCCC=CON=O + ClCl -> NCC(Cl)C=CON=O + Cl", "delta_h_ev": -1.318, "gibbs_energy_of_reaction_ev": -1.292}
{"reaction": "NCCC=CON=O + BrBr -> NCCC(Br)C(Br)ON=O", "delta_h_ev": -1.172, "gibbs_energy_of_reaction_ev": -0.663}
{"reaction": "NCCC=CON=O + O -> NCCCC(O)ON=O", "delta_h_ev": -0.636, "gibbs_energy_of_reaction_ev": -0.147}
{"reaction": "NCCC=CON=O + Cl -> NCCC(Cl)CON=O", "delta_h_ev": -0.620, "gibbs_energy_of_reaction_ev": -0.143}
{"reaction": "NCCC=CON=O + C -> C=CON=O + CCCN", "delta_h_ev": 0.227, "gibbs_energy_of_reaction_ev": 0.139}
{"reaction": "NCCC=CON=O + C=CC=C -> NCCC1CC=CCC1ON=O", "delta_h_ev": -1.725, "gibbs_energy_of_reaction_ev": -1.083}
{"reaction": "NCCC=Cc1ccccc1 + ClCl -> NC(Cl)CC=Cc1ccccc1 + Cl", "delta_h_ev": -1.587, "gibbs_energy_of_reaction_ev": -1.547}
{"reaction": "NCCC=Cc1ccccc1 + Br -> NCCCC(Br)c1ccccc1", "delta_h_ev": -0.602, "gibbs_energy_of_reaction_ev": -0.111}
{"reaction": "NCCC=Cc1ccccc1 + BrBr -> NCCC(Br)C(Br)c1ccccc1", "delta_h_ev": -1.154, "gibbs_energy_of_reaction_ev": -0.632}
{"reaction": "NCCC=Cc1ccccc1 + ClCl -> NCCC=Cc1ccc(Cl)cc1 + Cl", "delta_h_ev": -1.279, "gibbs_energy_of_reaction_ev": -1.254}
{"reaction": "NCCC=Cc1ccccc1 + Cl -> NCCC(Cl)Cc1ccccc1", "delta_h_ev": -0.602, "gibbs_energy_of_reaction_ev": -0.122}
{"reaction": "NCCC=Cc1ccccc1 + C -> C=CCCN + Cc1ccccc1", "delta_h_ev": 0.312, "gibbs_energy_of_reaction_ev": 0.195}
{"reaction": "NCCC=Cc1ccccc1 + C=CC=C -> NCCC1CC=CCC1c1ccccc1", "delta_h_ev": -1.533, "gibbs_energy_of_reaction_ev": -0.874}
{"reaction": "NCCC=Cc1ccccc1 + [H][H] -> NCCCCc1ccccc1", "delta_h_ev": -1.094, "gibbs_energy_of_reaction_ev": -0.722}
{"reaction": "Nc1ccc(C=CCBr)cc1 + Br -> Nc1ccc(CC(Br)CBr)cc1", "delta_h_ev": -0.658, "gibbs_energy_of_reaction_ev": -0.154}
{"reaction": "Nc1ccc(C=CCBr)cc1 + ClCl -> Nc1ccc(C=CCBr)c(Cl)c1 + Cl", "delta_h_ev": -1.259, "gibbs_energy_of_reaction_ev": -1.228}
{"reaction": "Nc1ccc(C=CCBr)cc1 + O[N+](=O)[O-] -> Nc1ccc(C=CCBr)c([N+](=O)[O-])c1 + O", "delta_h_ev": -1.187, "gibbs_energy_of_reaction_ev": -1.112}
{"reaction": "Nc1ccc(C=CCBr)cc1 + O -> Nc1ccc(CC(O)CBr)cc1", "delta_h_ev": -0.416, "gibbs_energy_of_reaction_ev": 0.104}
{"reaction": "Nc1ccc(C=CCBr)cc1 + Cl -> Nc1ccc(CC(Cl)CBr)cc1", "delta_h_ev": -0.543, "gibbs_energy_of_reaction_ev": -0.048}
{"reaction": "Nc1ccc(C=CCBr)cc1 + ClCl -> Nc1ccc(C=CCBr)cc1Cl + Cl", "delta_h_ev": -1.319, "gibbs_energy_of_reaction_ev": -1.284}
{"reaction": "Nc1ccc(C=CCBr)cc1 + O -> Nc1ccc(C(O)CCBr)cc1", "delta_h_ev": -0.363, "gibbs_energy_of_reaction_ev": 0.151}
{"reaction": "Nc1ccc(C=CCBr)cc1 + C -> C=CCBr + Cc1ccc(N)cc1", "delta_h_ev": 0.363, "gibbs_energy_of_reaction_ev": 0.239}